# Electron affinities of radicals, computed (isolated molecules, 298.15 K, machine-learned potential, ±2 kJ/mol)

| radical | anion | electron affinity (kJ/mol) |
| --- | --- | --- |
| CSC(N)(O)CC[NH] | CSC(N)(O)CC[NH-] | 122 |
| CSCC([NH])(O)P(C)C | CSCC([NH-])(O)P(C)C | 168 |
| Cc1ccc(C(C)([NH])O)cc1 | Cc1ccc(C(C)([NH-])O)cc1 | 162 |
| Cc1ccc(C(C)(N)[O])cc1 | Cc1ccc(C(C)(N)[O-])cc1 | 228 |
| Cc1ccc(C([NH])(O)CC(C)C)cc1 | Cc1ccc(C([NH-])(O)CC(C)C)cc1 | 167 |
| Cc1ccc(C(N)([O])CC(C)C)cc1 | Cc1ccc(C(N)([O-])CC(C)C)cc1 | 238 |
| Cc1ccc(C([NH])(O)CC(N)=O)cc1 | Cc1ccc(C([NH-])(O)CC(N)=O)cc1 | 218 |
| Cc1ccc(C(N)([O])CC(N)=O)cc1 | Cc1ccc(C(N)([O-])CC(N)=O)cc1 | 307 |
| Cc1ccc(C(N)(O)[CH]C(N)=O)cc1 | Cc1ccc(C(N)(O)[CH-]C(N)=O)cc1 | 209 |
| Cc1ccc(C(N)(O)CC([NH])=O)cc1 | Cc1ccc(C(N)(O)CC([NH-])=O)cc1 | 332 |
| Cc1ccc(CC([NH])(O)[SiH3])cc1 | Cc1ccc(CC([NH-])(O)[SiH3])cc1 | 170 |